Calculated isomers of C5H8F3O3P (isolated molecules, 298.15 K, ±0.9 kJ/mol)

isomer,ΔH relative to the lowest isomer listed (kJ/mol)
O=P(O)(O)C/C=C/CC(F)(F)F,0
O=P(O)(O)C/C=C\CC(F)(F)F,1